## Conformers, calculated (isolated molecules, atoms numbered as in the SMILES, hydrogens last, machine-learned potential, ±0.1 kcal/mol)

### CN(C)[C@H]1CC[C@@H]2CCCN(C(=O)CC3(C)CCCCC3)[C@@H]21

conformer: shape, relative energy (kcal/mol)
1: C1-N2-C4-C5 165°; C10-N11-C12-O13 -179°; N11-C12-C14-C15 -97°; C12-C14-C15-C16 -179°; C14 on C15 equatorial; C16 on C15 axial, 0.00
2: C1-N2-C4-C5 -50°; C10-N11-C12-O13 2°; N11-C12-C14-C15 -179°; C12-C14-C15-C16 -62°; C14 on C15 equatorial; C16 on C15 axial, 0.07
3: C1-N2-C4-C5 -48°; C10-N11-C12-O13 2°; N11-C12-C14-C15 -95°; C12-C14-C15-C16 -55°; C14 on C15 equatorial; C16 on C15 axial, 0.15
4: C1-N2-C4-C5 166°; C10-N11-C12-O13 -180°; N11-C12-C14-C15 -98°; C12-C14-C15-C16 64°; C14 on C15 equatorial; C16 on C15 axial, 0.31
5: C1-N2-C4-C5 -58°; C10-N11-C12-O13 -180°; N11-C12-C14-C15 -176°; C12-C14-C15-C16 179°; C14 on C15 equatorial; C16 on C15 axial, 1.07

### NCn1nnc(C[C@H](N)[C@H]2CCN(C(=O)NC3CCCC3)CO2)n1

1: H25-N1-C2-N3 83°; N1-C2-N3-N4 64°; N5-C6-C7-C8 -74°; C6-C7-C8-N9 70°; C7-C8-N9-H32 -55°; hydrogen bond N1-H···O15 1.98 Å, 0.00
2: H25-N1-C2-N3 -62°; N1-C2-N3-N4 -108°; N5-C6-C7-C8 -65°; C6-C7-C8-N9 66°; C7-C8-N9-H32 -173°; hydrogen bond N9-H···N5 2.24 Å, 1.30
3: H25-N1-C2-N3 -61°; N1-C2-N3-N4 -105°; N5-C6-C7-C8 106°; C6-C7-C8-N9 71°; C7-C8-N9-H32 -64°, 3.08
4: H25-N1-C2-N3 -61°; N1-C2-N3-N4 101°; N5-C6-C7-C8 114°; C6-C7-C8-N9 63°; C7-C8-N9-H32 -46°, 4.38
5: H25-N1-C2-N3 61°; N1-C2-N3-N4 -96°; N5-C6-C7-C8 48°; C6-C7-C8-N9 -170°; C7-C8-N9-H32 56°, 6.12